## Conformers, calculated (gas phase, atoms numbered as in the SMILES, hydrogens last, ±0.004 eV)

### Nc1ccc(CSC(=O)CCCl)cc1

conformer	shape	ΔE (eV)
1	H15-N1-C2-C3 156°; C4-C5-C6-S7 -91°; C5-C6-S7-C8 89°; C6-S7-C8-O9 4°; S7-C8-C10-C11 -145°	0.000
2	H15-N1-C2-C3 157°; C4-C5-C6-S7 -84°; C5-C6-S7-C8 92°; C6-S7-C8-O9 1°; S7-C8-C10-C11 173°	0.005
3	H15-N1-C2-C3 26°; C4-C5-C6-S7 -96°; C5-C6-S7-C8 -178°; C6-S7-C8-O9 1°; S7-C8-C10-C11 -140°	0.022
4	H15-N1-C2-C3 -26°; C4-C5-C6-S7 92°; C5-C6-S7-C8 -177°; C6-S7-C8-O9 -1°; S7-C8-C10-C11 140°	0.022
5	H15-N1-C2-C3 -26°; C4-C5-C6-S7 93°; C5-C6-S7-C8 179°; C6-S7-C8-O9 0°; S7-C8-C10-C11 -177°	0.031

### C=CCC[P@H]C(C)=O

conformer	shape	ΔE (eV)
1	C1-C2-C3-C4 120°; C2-C3-C4-P5 -62°; C3-C4-P5-C6 78°; C4-P5-C6-C7 -145°	0.000
2	C1-C2-C3-C4 -120°; C2-C3-C4-P5 64°; C3-C4-P5-C6 56°; C4-P5-C6-C7 -149°	0.015
3	C1-C2-C3-C4 5°; C2-C3-C4-P5 73°; C3-C4-P5-C6 69°; C4-P5-C6-C7 -153°	0.049
4	C1-C2-C3-C4 116°; C2-C3-C4-P5 -66°; C3-C4-P5-C6 -180°; C4-P5-C6-C7 -153°	0.058
5	C1-C2-C3-C4 -118°; C2-C3-C4-P5 179°; C3-C4-P5-C6 170°; C4-P5-C6-C7 -153°	0.075

### N#C[C@H](Cc1ccc(Cl)cc1)c1ccc(F)cc1

conformer	shape	ΔE (eV)
1	C2-C3-C4-C5 -66°; C3-C4-C5-C6 -92°; C2-C3-C12-C13 -152°	0.000
2	C2-C3-C4-C5 175°; C3-C4-C5-C6 -82°; C2-C3-C12-C13 40°	0.007
3	C2-C3-C4-C5 64°; C3-C4-C5-C6 -89°; C2-C3-C12-C13 -152°	0.040